## Calculated bond lengths and angles (isolated molecules, atoms numbered as in the SMILES, hydrogens last)

### C#CCC(Br)CC#C

{"bond": "C1#C2", "length_angstrom": 1.205}
{"bond": "C2-C3", "length_angstrom": 1.460}
{"bond": "C3-C4", "length_angstrom": 1.525}
{"bond": "C4-Br5", "length_angstrom": 1.951}
{"bond": "C4-C6", "length_angstrom": 1.525}
{"bond": "C6-C7", "length_angstrom": 1.462}
{"bond": "C7#C8", "length_angstrom": 1.205}

{"angle": "C1-C2-C3", "value_degrees": 178.9}
{"angle": "C2-C3-C4", "value_degrees": 113.4}
{"angle": "C3-C4-Br5", "value_degrees": 110.1}
{"angle": "C3-C4-C6", "value_degrees": 113.7}
{"angle": "Br5-C4-C6", "value_degrees": 108.5}
{"angle": "C4-C6-C7", "value_degrees": 110.7}
{"angle": "C6-C7-C8", "value_degrees": 178.0}

### C#CCC[P@@H]Oc1ccccc1

{"bond": "C1#C2", "length_angstrom": 1.205}
{"bond": "C2-C3", "length_angstrom": 1.461}
{"bond": "C3-C4", "length_angstrom": 1.533}
{"bond": "C4-P5", "length_angstrom": 1.829}
{"bond": "P5-O6", "length_angstrom": 1.666}
{"bond": "O6-C7", "length_angstrom": 1.370}
{"bond": "C7:C8", "length_angstrom": 1.391}
{"bond": "C8:C9", "length_angstrom": 1.393}
{"bond": "C9:C10", "length_angstrom": 1.388}
{"bond": "C10:C11", "length_angstrom": 1.393}
{"bond": "C11:C12", "length_angstrom": 1.387}
{"bond": "C12:C7", "length_angstrom": 1.392}

{"angle": "C1-C2-C3", "value_degrees": 179.0}
{"angle": "C2-C3-C4", "value_degrees": 112.9}
{"angle": "C3-C4-P5", "value_degrees": 116.6}
{"angle": "C4-P5-O6", "value_degrees": 95.9}
{"angle": "P5-O6-C7", "value_degrees": 120.5}
{"angle": "O6-C7-C8", "value_degrees": 122.8}
{"angle": "O6-C7-C12", "value_degrees": 116.7}
{"angle": "C8-C7-C12", "value_degrees": 120.4}
{"angle": "C7-C8-C9", "value_degrees": 119.4}
{"angle": "C8-C9-C10", "value_degrees": 120.6}
{"angle": "C9-C10-C11", "value_degrees": 119.4}
{"angle": "C10-C11-C12", "value_degrees": 120.5}
{"angle": "C11-C12-C7", "value_degrees": 119.6}